# Calculated enthalpies of homolysis (gas phase, 298.15 K, ±1.9 kJ/mol)

## CSC1CCCCCC1

bond: radicals formed | enthalpy of homolysis (kJ/mol)
C-S: C[S] + [CH]1CCCCCC1 | 293
C-S: methyl radical ([CH3]) + [S]C1CCCCCC1 | 309
C-H: CS[C]1CCCCCC1 + hydrogen atom ([H]) | 376
C-H: [CH2]SC1CCCCCC1 + hydrogen atom ([H]) | 390
C-H: CSC1[CH]CCCCC1 + hydrogen atom ([H]) | 400
C-H: CSC1C[CH]CCCC1 + hydrogen atom ([H]) | 404
C-H: CSC1CC[CH]CCC1 + hydrogen atom ([H]) | 404

## CCCC#CCCC

C-C: ethyl radical ([CH2]C) + [CH2]C#CCCC | 325
C-H: CC[CH]C#CCCC + hydrogen atom ([H]) | 372
C-C: methyl radical ([CH3]) + [CH2]CC#CCCC | 379
C-H: C[CH]CC#CCCC + hydrogen atom ([H]) | 418
C-H: [CH2]CCC#CCCC + hydrogen atom ([H]) | 425
C-C: [CH2]CC + [C]#CCCC | 521

## O=C(O)N[N+](=O)[O-]

N-N: [NH]C(=O)O + O=[N+][O-] | 206
C-N: O=[C]O + [NH][N+](=O)[O-] | 394
C-O: O=[C]N[N+](=O)[O-] + hydroxyl radical ([OH]) | 458
N-H: O=C(O)[N][N+](=O)[O-] + hydrogen atom ([H]) | 458
O-H: [O]C(=O)N[N+](=O)[O-] + hydrogen atom ([H]) | 476

## NCCCCCCC=O

C-C: [CH2]N + [CH2]CCCCC=O | 342
C-C: [CH2]CCCCN + [CH2]C=O | 346
C-C: [CH2]CCCCCN + formyl radical ([CH]=O) | 352
C-N: amino radical ([NH2]) + [CH2]CCCCCC=O | 357
C-C: [CH2]CCN + [CH2]CCC=O | 371
C-C: [CH2]CCCN + [CH2]CC=O | 372
C-C: [CH2]CN + [CH2]CCCC=O | 373
C-H: NCCCCCC[C]=O + hydrogen atom ([H]) | 373
C-H: NCCCCC[CH]C=O + hydrogen atom ([H]) | 377
C-H: N[CH]CCCCCC=O + hydrogen atom ([H]) | 385
C-H: NCC[CH]CCCC=O + hydrogen atom ([H]) | 414
C-H: NCCC[CH]CCC=O + hydrogen atom ([H]) | 414
C-H: NCCCC[CH]CC=O + hydrogen atom ([H]) | 415
C-H: NC[CH]CCCCC=O + hydrogen atom ([H]) | 415
N-H: [NH]CCCCCCC=O + hydrogen atom ([H]) | 415

## NC1CCCC1CO

C-N: amino radical ([NH2]) + OCC1[CH]CCC1 | 364
C-C: NC1[CH]CCC1 + [CH2]O | 364
C-H: N[C]1CCCC1CO + hydrogen atom ([H]) | 381
C-H: NC1CCCC1[CH]O + hydrogen atom ([H]) | 390
C-H: NC1C[CH]CC1CO + hydrogen atom ([H]) | 403
C-O: [CH2]C1CCCC1N + hydroxyl radical ([OH]) | 404
C-H: NC1CC[CH]C1CO + hydrogen atom ([H]) | 405
C-H: NC1CCC[C]1CO + hydrogen atom ([H]) | 405
C-H: NC1[CH]CCC1CO + hydrogen atom ([H]) | 405
N-H: [NH]C1CCCC1CO + hydrogen atom ([H]) | 424
O-H: NC1CCCC1C[O] + hydrogen atom ([H]) | 448

## CP(C)OC1CCSC1

C-O: CP(C)[O] + [CH]1CCSC1 | 238
C-P: methyl radical ([CH3]) + C[P]OC1CCSC1 | 303
O-P: C[P]C + [O]C1CCSC1 | 372
C-H: CP(C)OC1[CH]SCC1 + hydrogen atom ([H]) | 377
C-H: CP(C)OC1C[CH]SC1 + hydrogen atom ([H]) | 387
C-H: CP(C)O[C]1CCSC1 + hydrogen atom ([H]) | 407
C-H: [CH2]P(C)OC1CCSC1 + hydrogen atom ([H]) | 413
C-H: CP(C)OC1[CH]CSC1 + hydrogen atom ([H]) | 420

## C#Cc1nnon1

C-H: [C]#Cc1nnon1 + hydrogen atom ([H]) | 565
C-C: [C]#C + [c]1nnon1 | 611

## CN1CCN(F)CC1

F-N: CN1CC[N]CC1 + fluorine atom ([F]) | 298
C-N: methyl radical ([CH3]) + FN1CC[N]CC1 | 334
C-H: CN1[CH]CN(F)CC1 + hydrogen atom ([H]) | 386
C-H: [CH2]N1CCN(F)CC1 + hydrogen atom ([H]) | 387
C-H: CN1C[CH]N(F)CC1 + hydrogen atom ([H]) | 404